**Electron affinities of radicals (computed, isolated molecules, 298.15 K, machine-learned potential, ±0.02 eV)**

| radical | anion | electron affinity (eV) |
| --- | --- | --- |
| CSCNC(=O)[C](CN)C1CC1 | CSCNC(=O)[C-](CN)C1CC1 | 1.547 |
| CSCNC(=O)[C](CN(C)C)C(C)(C)C | CSCNC(=O)[C-](CN(C)C)C(C)(C)C | 1.774 |
| CSCNC(=O)[C](C)CO | CSCNC(=O)[C-](C)CO | 1.873 |
| CS[C](CO)C(=O)NCC(C)C | CS[C-](CO)C(=O)NCC(C)C | 2.019 |
| CSC[C](CO)C(=O)NCN(C)C | CSC[C-](CO)C(=O)NCN(C)C | 2.084 |
| CS[C](COC(C)=O)C(=O)NCCN | CS[C-](COC(C)=O)C(=O)NCCN | 2.150 |
| CS[C](CNC(C)=O)C(=O)NCS | CS[C-](CNC(C)=O)C(=O)NCS | 2.219 |
| [CH2]C(=O)NCC(SC)C(=O)NCS | [CH2-]C(=O)NCC(SC)C(=O)NCS | 2.243 |
| CS[C](CCO)C(=O)NCC(F)(F)F | CS[C-](CCO)C(=O)NCC(F)(F)F | 2.353 |
| [CH2]C(=O)OCC(SC)C(=O)NCCN | [CH2-]C(=O)OCC(SC)C(=O)NCCN | 2.377 |
| CSC(CNC(C)=O)C(=O)NC[S] | CSC(CNC(C)=O)C(=O)NC[S-] | 2.787 |
| CSC[N]C(=O)C(CN(C)C)C(C)(C)C | CSC[N-]C(=O)C(CN(C)C)C(C)(C)C | 2.996 |
| CSC[N]C(=O)C(CN)C1CC1 | CSC[N-]C(=O)C(CN)C1CC1 | 3.057 |
| CSC(COC(C)=O)C(=O)[N]CCN | CSC(COC(C)=O)C(=O)[N-]CCN | 3.209 |
| CSC(CO)C(=O)[N]CC(C)C | CSC(CO)C(=O)[N-]CC(C)C | 3.274 |
| CSC[N]C(=O)C(C)CO | CSC[N-]C(=O)C(C)CO | 3.332 |
| CSCC(CO)C(=O)[N]CN(C)C | CSCC(CO)C(=O)[N-]CN(C)C | 3.414 |
| CSC(C[N]C(C)=O)C(=O)NCS | CSC(C[N-]C(C)=O)C(=O)NCS | 3.441 |
| CSC(CNC(C)=O)C(=O)[N]CS | CSC(CNC(C)=O)C(=O)[N-]CS | 3.646 |
| CSC(CCO)C(=O)[N]CC(F)(F)F | CSC(CCO)C(=O)[N-]CC(F)(F)F | 3.759 |